# Interaction energies (computed, isolated molecules, molecules kept rigid in the shapes that they have in contact, zero with the same shapes far apart, machine-learned potential, ±0.1 kcal/mol)

## CC(=O)[C@@H](C)N and hydrogen sulfide, S, N···S

distance (Å)  energy (kcal/mol)
3.06          -2.2
3.26          -4.3
3.46          -4.8
3.66          -4.5
3.86          -3.9
4.16          -3.0
4.46          -2.2
4.96          -1.3
5.46          -0.8
6.46          -0.3
7.46          -0.2
9.46          0.0

## CC(=S)CO and water, O, S···H

distance (Å)  energy (kcal/mol)
2.12          -5.6
2.32          -8.1
2.52          -8.7
2.72          -8.3
2.92          -7.4
3.22          -5.7
3.52          -4.1
4.02          -2.2
4.52          -1.1
5.52          -0.2
6.52          0.0
8.52          0.0